Calculated conformers (gas phase, atoms numbered as in the SMILES, hydrogens last, from a machine-learned potential, ±0.4 kJ/mol)

**C[C@H]1CCCN[C@]1(/N=N/[C@@H]1CCC[C@@H]1C(F)F)[Si](C)(C)CC#N**

conformer,shape,energy above the lowest (kJ/mol)
1,N6-C7-N8-N9 -26°; N8-N9-C10-C11 -112°; C13-C14-C15-F16 -179°; N6-C7-Si18-C19 33°; C7-Si18-C21-C22 172°; C1 on C2 equatorial; N8 on C7 axial; Si18 on C7 equatorial,0.00
2,N6-C7-N8-N9 -25°; N8-N9-C10-C11 -116°; C13-C14-C15-F16 -58°; N6-C7-Si18-C19 152°; C7-Si18-C21-C22 174°; C1 on C2 equatorial; N8 on C7 axial; Si18 on C7 equatorial,3.30
3,N6-C7-N8-N9 -20°; N8-N9-C10-C11 -121°; C13-C14-C15-F16 63°; N6-C7-Si18-C19 -88°; C7-Si18-C21-C22 171°; C1 on C2 equatorial; N8 on C7 axial; Si18 on C7 equatorial,4.80
4,N6-C7-N8-N9 -27°; N8-N9-C10-C11 -132°; C13-C14-C15-F16 67°; N6-C7-Si18-C19 40°; C7-Si18-C21-C22 -82°; C1 on C2 equatorial; N8 on C7 axial; Si18 on C7 equatorial,6.36
5,N6-C7-N8-N9 -24°; N8-N9-C10-C11 -114°; C13-C14-C15-F16 -58°; N6-C7-Si18-C19 153°; C7-Si18-C21-C22 -85°; C1 on C2 equatorial; N8 on C7 axial; Si18 on C7 equatorial,7.72

**CS[C@H]1[C@H]2N[C@H](S(N)(=O)=O)[C@H](CN)[C@H]2NC[C@H]1[N+](=O)[O-]**

conformer,shape,energy above the lowest (kJ/mol)
1,C1-S2-C3-C4 69°; N5-C6-S7-N8 -55°; C6-S7-N8-H28 153°; C6-C11-C12-N13 -71°; C11-C12-N13-H33 167°; S2 on C3 equatorial; N5 on C4 axial; C11 on C14 equatorial; N18 on C17 axial; hydrogen bond N8-H···N13 2.05 Å; hydrogen bond N15-H···O20 2.26 Å,0.00
2,C1-S2-C3-C4 127°; N5-C6-S7-N8 62°; C6-S7-N8-H28 -119°; C6-C11-C12-N13 -65°; C11-C12-N13-H33 73°,6.05
3,C1-S2-C3-C4 48°; N5-C6-S7-N8 61°; C6-S7-N8-H28 -90°; C6-C11-C12-N13 171°; C11-C12-N13-H33 -62°; S2 on C3 equatorial; N5 on C4 axial; C11 on C14 equatorial; N18 on C17 axial; hydrogen bond N5-H···O19 2.05 Å,6.65
4,C1-S2-C3-C4 95°; N5-C6-S7-N8 -70°; C6-S7-N8-H28 -117°; C6-C11-C12-N13 173°; C11-C12-N13-H33 176°; S2 on C3 axial; N5 on C4 equatorial; C11 on C14 axial; N18 on C17 equatorial,9.46
5,C1-S2-C3-C4 160°; N5-C6-S7-N8 171°; C6-S7-N8-H28 88°; C6-C11-C12-N13 -62°; C11-C12-N13-H33 -156°; hydrogen bond N8-H···N13 2.05 Å; hydrogen bond N15-H···O20 2.16 Å,13.46

**CS[C@H]1[C@H]2N[C@@H](S(N)(=O)=O)[C@H](CN)[C@H]2NC[C@H]1[N+](=O)[O-]**

conformer,shape,energy above the lowest (kJ/mol)
1,C1-S2-C3-C4 81°; N5-C6-S7-N8 -44°; C6-S7-N8-H28 96°; C6-C11-C12-N13 75°; C11-C12-N13-H33 -167°; S2 on C3 equatorial; N5 on C4 axial; C11 on C14 equatorial; N18 on C17 axial; hydrogen bond N15-H···O9 2.14 Å,0.00
2,C1-S2-C3-C4 175°; N5-C6-S7-N8 -39°; C6-S7-N8-H28 92°; C6-C11-C12-N13 -57°; C11-C12-N13-H33 162°; S2 on C3 equatorial; N5 on C4 axial; C11 on C14 equatorial; N18 on C17 axial; hydrogen bond N15-H···O9 2.12 Å,0.86
3,C1-S2-C3-C4 175°; N5-C6-S7-N8 -38°; C6-S7-N8-H28 -142°; C6-C11-C12-N13 175°; C11-C12-N13-H33 -59°; S2 on C3 equatorial; N5 on C4 axial; C11 on C14 equatorial; N18 on C17 axial; hydrogen bond N15-H···O9 2.07 Å,1.30
4,C1-S2-C3-C4 58°; N5-C6-S7-N8 -37°; C6-S7-N8-H28 110°; C6-C11-C12-N13 -178°; C11-C12-N13-H33 -65°; S2 on C3 equatorial; N5 on C4 axial; C11 on C14 equatorial; N18 on C17 axial; hydrogen bond N5-H···O20 2.22 Å; hydrogen bond N15-H···O9 1.94 Å,10.51
5,C1-S2-C3-C4 -66°; N5-C6-S7-N8 -65°; C6-S7-N8-H28 108°; C6-C11-C12-N13 -61°; C11-C12-N13-H33 -81°; S2 on C3 equatorial; N5 on C4 axial; C11 on C14 equatorial; N18 on C17 axial; hydrogen bond N5-H···O20 2.03 Å,13.72

**ON[C@H]1CC[C@H](S)[C@H]2CO[C@H]21**

conformer,shape,energy above the lowest (kJ/mol)
1,H12-O1-N2-C3 -125°; O1-N2-C3-C4 176°; C5-C6-S7-H20 -65°,0.00
2,H12-O1-N2-C3 -126°; O1-N2-C3-C4 175°; C5-C6-S7-H20 63°,0.16
3,H12-O1-N2-C3 126°; O1-N2-C3-C4 51°; C5-C6-S7-H20 -64°,2.24
4,H12-O1-N2-C3 125°; O1-N2-C3-C4 52°; C5-C6-S7-H20 65°,2.41
5,H12-O1-N2-C3 125°; O1-N2-C3-C4 50°; C5-C6-S7-H20 177°,4.45

**ON[C@H]1CC[C@H](S)[C@H]2CO[C@@H]21**

conformer,shape,energy above the lowest (kJ/mol)
1,H12-O1-N2-C3 -127°; O1-N2-C3-C4 75°; C5-C6-S7-H20 -59°; N2 on C3 equatorial; S7 on C6 equatorial; C9 on C8 equatorial; O10 on C11 equatorial,0.00
2,H12-O1-N2-C3 127°; O1-N2-C3-C4 -69°; C5-C6-S7-H20 -60°; N2 on C3 equatorial; S7 on C6 equatorial; C9 on C8 equatorial; O10 on C11 equatorial,2.77
3,H12-O1-N2-C3 127°; O1-N2-C3-C4 -69°; C5-C6-S7-H20 62°; N2 on C3 equatorial; S7 on C6 equatorial; C9 on C8 equatorial; O10 on C11 equatorial,3.60
4,H12-O1-N2-C3 108°; O1-N2-C3-C4 167°; C5-C6-S7-H20 62°; N2 on C3 equatorial; S7 on C6 equatorial; C9 on C8 equatorial; O10 on C11 equatorial,4.48
5,H12-O1-N2-C3 109°; O1-N2-C3-C4 167°; C5-C6-S7-H20 179°; N2 on C3 equatorial; S7 on C6 equatorial; C9 on C8 equatorial; O10 on C11 equatorial,4.77

**C=C[C@H]1CCC[C@H](OP(=O)(OC)OC)C1**

conformer,shape,energy above the lowest (kJ/mol)
1,C1-C2-C3-C4 120°; C6-C7-O8-P9 166°; C7-O8-P9-O10 -32°; O8-P9-O11-C12 -173°; O8-P9-O13-C14 80°; C2 on C3 equatorial; O8 on C7 axial,0.00
2,C1-C2-C3-C4 -3°; C6-C7-O8-P9 94°; C7-O8-P9-O10 -44°; O8-P9-O11-C12 83°; O8-P9-O13-C14 -171°; C2 on C3 equatorial; O8 on C7 axial,3.06
3,C1-C2-C3-C4 119°; C6-C7-O8-P9 95°; C7-O8-P9-O10 -49°; O8-P9-O11-C12 -50°; O8-P9-O13-C14 -167°; C2 on C3 equatorial; O8 on C7 axial,4.84
4,C1-C2-C3-C4 -124°; C6-C7-O8-P9 142°; C7-O8-P9-O10 47°; O8-P9-O11-C12 168°; O8-P9-O13-C14 50°; C2 on C3 equatorial; O8 on C7 axial,6.63
5,C1-C2-C3-C4 -1°; C6-C7-O8-P9 91°; C7-O8-P9-O10 39°; O8-P9-O11-C12 49°; O8-P9-O13-C14 170°; C2 on C3 equatorial; O8 on C7 axial,7.05